Conformers, calculated (isolated molecules, atoms numbered as in the SMILES, hydrogens last, machine-learned potential, ±0.004 eV)

OCc1cc(S)on1:

conformer	shape	ΔE (eV)
1	H9-O1-C2-C3 64°; O1-C2-C3-C4 56°; C4-C5-S6-H13 -167°	0.000
2	H9-O1-C2-C3 -63°; O1-C2-C3-C4 -57°; C4-C5-S6-H13 0°	0.028
3	H9-O1-C2-C3 179°; O1-C2-C3-C4 1°; C4-C5-S6-H13 179°	0.063
4	H9-O1-C2-C3 179°; O1-C2-C3-C4 1°; C4-C5-S6-H13 0°	0.089

Oc1cc(C2CC2)no1:

conformer	shape	ΔE (eV)
1	H10-O1-C2-C3 -179°; C3-C4-C5-C6 172°	0.000
2	H10-O1-C2-C3 -1°; C3-C4-C5-C6 -35°	0.057
3	H10-O1-C2-C3 -1°; C3-C4-C5-C6 -174°	0.068